**Calculated reaction enthalpies from bond strengths (isolated molecules, 298.15 K, bond dissociation enthalpies in kcal/mol, machine-learned potential, ±0.6 kcal/mol)**

CC(=O)Oc1cccc(C(=O)OCCN)c1 + methane (C) -> methylamine (CN) + CCOC(=O)c1cccc(OC(C)=O)c1
Broken: N-C in CC(=O)Oc1cccc(C(=O)OCCN)c1 87.2, C-H in methane (C) 104.7
Formed: N-C in methylamine (CN) 84.2, C-H in CCOC(=O)c1cccc(OC(C)=O)c1 103.1
ΔH = 191.9 - 187.3 = 4.6 kcal/mol